Computed bond dissociation enthalpy by substituent (gas phase, 298.15 K, ±0.02 eV):

substituent: molecule, product, bond dissociation enthalpy (eV)
isopropyl: C=CCCC(=N)C(C)C, C=CC[CH]C(=N)C(C)C + [H], 3.860
nitro: C=CCCC(=N)[N+](=O)[O-], C=CC[CH]C(=N)[N+](=O)[O-] + [H], 3.875
tert-butyl: C=CCCC(=N)C(C)(C)C, C=CC[CH]C(=N)C(C)(C)C + [H], 3.895
chloromethyl: C=CCCC(=N)CCl, C=CC[CH]C(=N)CCl + [H], 3.938
hydroxy: C=CCCC(=N)O, C=CC[CH]C(=N)O + [H], 4.007

isopropyl: CC(C)CNC(=O)CC(C)C, CC(C)C[N]C(=O)CC(C)C + [H], 4.668
propargyl: C#CCCC(=O)NCC(C)C, C#CCCC(=O)[N]CC(C)C + [H], 4.686
amino: CC(C)CNC(=O)CN, CC(C)C[N]C(=O)CN + [H], 4.711
acetamido: CC(=O)NCC(=O)NCC(C)C, CC(=O)NCC(=O)[N]CC(C)C + [H], 4.731
ethynyl: C#CCC(=O)NCC(C)C, C#CCC(=O)[N]CC(C)C + [H], 4.756

isopropyl: CC(C)N1CCOC(c2ccccc2)C1, CC(C)N1C[CH]OC(c2ccccc2)C1 + [H], 4.215
methoxy: CON1CCOC(c2ccccc2)C1, CON1C[CH]OC(c2ccccc2)C1 + [H], 4.218
tert-butyl: CC(C)(C)N1CCOC(c2ccccc2)C1, CC(C)(C)N1C[CH]OC(c2ccccc2)C1 + [H], 4.219
fluoro: FN1CCOC(c2ccccc2)C1, FN1C[CH]OC(c2ccccc2)C1 + [H], 4.227
methylsulfonyl: CS(=O)(=O)N1CCOC(c2ccccc2)C1, CS(=O)(=O)N1C[CH]OC(c2ccccc2)C1 + [H], 4.252